## Calculated isomers of C3H5ClN2O2 (isolated molecules, 298.15 K, ±1.5 kJ/mol)

{"isomer": "O=[N+]([O-])C/N=C/CCl", "relative_enthalpy_kj_per_mol": 334}
{"isomer": "O=C(NCl)N[C@H]1CO1", "relative_enthalpy_kj_per_mol": 173}
{"isomer": "C/N=C(\\Cl)C[N+](=O)[O-]", "relative_enthalpy_kj_per_mol": 310}
{"isomer": "O=[N+]([O-])N1C[C@H]1CCl", "relative_enthalpy_kj_per_mol": 434}
{"isomer": "CC(=O)NC(=O)NCl", "relative_enthalpy_kj_per_mol": 0}
{"isomer": "O=[N+]([O-])C/C=N/CCl", "relative_enthalpy_kj_per_mol": 336}
{"isomer": "N=C(CCl)C[N+](=O)[O-]", "relative_enthalpy_kj_per_mol": 304}
{"isomer": "NC(=O)[C@]1(N)O[C@H]1Cl", "relative_enthalpy_kj_per_mol": 41}
{"isomer": "N=C(CCCl)[N+](=O)[O-]", "relative_enthalpy_kj_per_mol": 290}